**Geometry and vibrations (computed, gas phase, Å, at the energy minimum)**

C#CC/C=C\CCN, C7H11N:

19
C7H11N
H 1.00 1.29 0.01
H -2.48 -0.72 -1.46
C -0.72 1.72 -2.58
H -2.43 0.63 0.61
H 0.62 -1.85 1.95
C 0.54 -1.13 1.14
C -0.73 -0.35 1.30
H 2.67 -0.82 1.14
C -1.08 0.76 -1.93
H 1.78 0.35 2.09
H 1.92 0.26 -0.83
H -0.81 -1.19 -1.26
C -1.59 0.01 0.35
H -0.41 2.55 -3.15
H 0.53 -1.69 0.20
C -1.50 -0.37 -1.11
C 1.77 -0.21 1.16
H -0.92 0.02 2.30
N 1.85 0.74 0.06

Vibrational wavenumbers, cm⁻¹: 41, 58, 111, 164, 231, 278, 309, 336, 383, 457, 551, 581, 645, 652, 736, 829, 881, 891, 928, 954, 984, 1004, 1034, 1061, 1130, 1172, 1232, 1254, 1291, 1320, 1342, 1386, 1396, 1437, 1475, 1497, 1501, 1663, 1711, 2173, 3034, 3042, 3052, 3082, 3093, 3105, 3141, 3172, 3464, 3494, 3574
Zero-point energy: 432.7 kJ/mol
Entropy at 298.15 K (vibrations below 60 cm^-1 counted as 60): 396.0 J/(mol K)
Rotational constants (GHz): 2.821, 1.431, 1.055

C#CC/C=C\Cc1ccc(Cl)cc1, C12H11Cl:

24
C12H11Cl
C -2.23 -0.98 -0.60
Cl -4.09 -2.94 -0.50
C 0.72 3.01 -1.11
H -0.76 0.57 -0.66
C -0.28 -2.53 0.62
H -3.00 -0.39 -1.08
H 2.02 -1.38 0.98
C 1.33 0.60 1.32
H 2.11 1.46 -1.12
H 1.38 2.66 1.63
C 0.02 -1.22 0.24
C 1.84 2.31 -0.49
H 1.87 -0.43 -0.48
C -2.51 -2.29 -0.21
C -0.97 -0.46 -0.37
H -1.77 -4.08 0.69
H -1.06 4.08 -2.02
C -1.54 -3.07 0.40
C 1.40 -0.64 0.48
H 1.06 0.45 2.35
H 2.71 2.97 -0.47
C -0.23 3.58 -1.59
C 1.51 1.86 0.91
H 0.48 -3.14 1.09

Vibrational wavenumbers, cm⁻¹: 26, 28, 34, 77, 139, 182, 209, 285, 318, 327, 358, 382, 415, 431, 505, 538, 566, 642, 648, 650, 663, 720, 749, 821, 843, 854, 909, 937, 961, 967, 986, 990, 1002, 1035, 1091, 1119, 1125, 1198, 1201, 1223, 1241, 1288, 1303, 1318, 1326, 1347, 1432, 1440, 1474, 1496, 1531, 1622, 1646, 1713, 2174, 3047, 3051, 3090, 3104, 3149, 3173, 3174, 3178, 3210, 3211, 3463
Zero-point energy: 498.6 kJ/mol
Entropy at 298.15 K (vibrations below 60 cm^-1 counted as 60): 469.2 J/(mol K)
Rotational constants (GHz): 1.331, 0.326, 0.271

C#CC/C=C/Cc1ccc([N+](=O)[O-])cc1, C12H11NO2:

26
C12H11NO2
H 0.86 -0.42 -2.43
H 0.71 3.28 1.59
O -1.18 4.71 1.84
C 0.28 2.68 0.80
H -1.35 0.59 -2.01
H 0.19 -2.98 2.15
H 1.44 -2.47 -1.07
C 1.14 -0.30 -1.38
C 0.64 -4.22 0.53
C -0.89 1.18 -1.23
C -0.09 -3.09 1.10
N -1.74 4.08 0.95
H -1.16 -3.33 1.10
C -1.60 2.23 -0.66
H -0.41 -0.94 0.82
H 1.78 -5.96 -0.36
C 0.91 -1.61 -0.67
C 1.25 -5.14 0.05
H 2.21 -0.09 -1.38
C 0.13 -1.78 0.39
H 1.97 1.39 0.57
O -2.86 4.31 0.53
C 0.97 1.62 0.22
C 0.40 0.86 -0.79
C -1.00 2.96 0.34
H -2.59 2.48 -0.99

Vibrational wavenumbers, cm⁻¹: 23, 36, 38, 57, 114, 129, 168, 203, 239, 268, 304, 326, 352, 373, 418, 453, 528, 548, 639, 641, 646, 656, 683, 719, 725, 773, 802, 852, 868, 873, 896, 946, 976, 985, 996, 1006, 1015, 1036, 1067, 1119, 1134, 1197, 1203, 1234, 1242, 1274, 1334, 1343, 1348, 1365, 1376, 1387, 1447, 1475, 1488, 1536, 1584, 1651, 1655, 1726, 2179, 3030, 3034, 3065, 3067, 3159, 3161, 3186, 3187, 3234, 3234, 3463
Zero-point energy: 529.3 kJ/mol
Entropy at 298.15 K (vibrations below 60 cm^-1 counted as 60): 497.3 J/(mol K)
Rotational constants (GHz): 1.614, 0.229, 0.223

C#CC/C=C\Cc1ccc([N+](=O)[O-])cc1, C12H11NO2:

26
C12H11NO2
C -2.65 -1.29 -0.46
H 1.35 0.36 -2.41
C 2.22 -0.12 -0.53
H 3.61 -0.14 1.02
C -0.21 -0.14 -1.04
C -2.17 -1.37 -1.76
C -0.72 -0.09 0.25
C 2.88 0.45 0.49
H 2.47 -1.15 -0.77
C 2.67 1.84 1.01
N -3.95 -1.91 -0.15
O -4.53 -2.49 -1.05
C 1.97 1.83 2.30
H -2.75 -1.87 -2.51
H 2.11 2.46 0.31
C -0.95 -0.78 -2.04
O -4.37 -1.80 1.00
C 1.37 1.78 3.35
C 1.13 0.49 -1.35
H -2.36 -0.63 1.55
H -0.15 0.39 1.04
C -1.95 -0.66 0.56
H -0.56 -0.83 -3.05
H 1.06 1.57 -1.17
H 3.64 2.33 1.15
H 0.86 1.75 4.27

Vibrational wavenumbers, cm⁻¹: 20, 26, 33, 54, 72, 132, 176, 200, 263, 303, 322, 347, 371, 416, 418, 496, 529, 533, 565, 640, 650, 652, 654, 704, 740, 761, 826, 853, 869, 878, 908, 938, 968, 981, 991, 1002, 1003, 1035, 1091, 1124, 1134, 1198, 1202, 1224, 1241, 1289, 1310, 1325, 1341, 1352, 1387, 1433, 1448, 1475, 1496, 1536, 1585, 1649, 1656, 1713, 2174, 3051, 3055, 3096, 3105, 3151, 3175, 3181, 3187, 3235, 3235, 3462
Zero-point energy: 530.2 kJ/mol
Entropy at 298.15 K (vibrations below 60 cm^-1 counted as 60): 497.4 J/(mol K)
Rotational constants (GHz): 1.208, 0.287, 0.239